Geometry, computed (gas phase, Å, at the energy minimum):

**O=C(OO)C1CCCC1, C6H10O3**

19
O=C(OO)C1CCCC1 C6H10O3
O -0.3638 -0.4865 -2.1611
C 0.6065 -0.5691 -1.4449
O 1.7524 -1.1392 -1.8640
O 1.6155 -1.6081 -3.2172
C 0.7142 -0.1147 -0.0230
C -0.2244 -0.9645 0.8824
C -1.3406 -0.0091 1.3062
C -0.6281 1.3354 1.3994
C 0.2330 1.3463 0.1370
H 0.6902 -1.3368 -3.3953
H 1.7496 -0.2280 0.2896
H -0.5961 -1.8523 0.3742
H 0.3383 -1.2952 1.7544
H -1.8201 -0.3147 2.2342
H -2.1035 0.0364 0.5275
H -1.3072 2.1847 1.4474
H 0.0042 1.3596 2.2896
H -0.3866 1.6121 -0.7193
H 1.0665 2.0438 0.1828

Rotational constants (GHz): 4.104, 0.917, 0.900

**CC1(CC#N)OCCO1, C6H9NO2**

18
CC1(CC#N)OCCO1 C6H9NO2
C 1.1682 -1.2564 0.9906
C 0.4698 -0.1685 0.2041
C 1.4455 0.9490 -0.1781
C 0.7617 2.0447 -0.8595
N 0.2018 2.9050 -1.3903
O -0.5936 0.3461 0.9834
C -1.7729 0.3402 0.1795
C -1.4937 -0.7936 -0.7829
O -0.0914 -0.6716 -0.9918
H 0.4654 -2.0647 1.1792
H 2.0159 -1.6453 0.4298
H 1.5144 -0.8641 1.9448
H 2.2144 0.5448 -0.8351
H 1.9235 1.3339 0.7215
H -2.6232 0.1645 0.8323
H -1.8852 1.2907 -0.3415
H -1.7334 -1.7638 -0.3417
H -1.9875 -0.6907 -1.7443

Rotational constants (GHz): 2.360, 1.623, 1.253